# Vibrations of CP(C)[C@@H]1[C@@H]2CCNC[C@H]2CC[C@H]1NN, C11H24N3P (computed, isolated molecules, harmonic)

Harmonic vibrations (cm^-1): 60, 70, 89, 126, 134, 173, 193, 204, 221, 226, 237, 253, 274, 294, 314, 324, 356, 377, 417, 420, 461, 468, 496, 559, 584, 648, 683, 716, 729, 799, 808, 826, 832, 857, 871, 887, 903, 915, 936, 940, 961, 965, 1000, 1020, 1041, 1057, 1079, 1092, 1121, 1138, 1146, 1158, 1176, 1189, 1192, 1214, 1221, 1246, 1273, 1283, 1296, 1301, 1313, 1316, 1326, 1335, 1340, 1345, 1367, 1375, 1377, 1399, 1400, 1411, 1427, 1465, 1471, 1479, 1482, 1485, 1489, 1502, 1504, 1507, 1512, 1513, 1680, 2912, 2931, 2940, 2983, 3002, 3021, 3023, 3028, 3030, 3034, 3040, 3067, 3071, 3082, 3091, 3093, 3105, 3108, 3123, 3134, 3434, 3512, 3540, 3565
Zero-point energy: 9.642 eV
Entropy at 298.15 K (vibrations below 60 cm^-1 counted as 60): 520.4 J/(mol K)
Rotational constants (GHz): 0.728, 0.401, 0.359